**Computed conformers (isolated molecules, atoms numbered as in the SMILES, hydrogens last, ±0.4 kJ/mol)**

**O=C(O)C/N=C\CCl**

conformer	shape	relative energy (kJ/mol)
1	O1-C2-O3-H9 -1°; O1-C2-C4-N5 -28°; C2-C4-N5-C6 71°; N5-C6-C7-Cl8 132°	0.0
2	O1-C2-O3-H9 180°; O1-C2-C4-N5 -179°; C2-C4-N5-C6 177°; N5-C6-C7-Cl8 -106°; hydrogen bond O3-H···N5 1.93 Å	0.9
3	O1-C2-O3-H9 1°; O1-C2-C4-N5 -133°; C2-C4-N5-C6 -87°; N5-C6-C7-Cl8 -133°	7.9

14
O=C(O)C/N=C\CCl conformer 1, 0.0 kJ/mol
O 0.369 0.964 1.462
C 1.251 0.436 0.840
O 2.544 0.789 0.946
C 1.068 -0.661 -0.184
N -0.103 -1.474 0.073
C -1.259 -0.985 -0.120
C -1.625 0.384 -0.612
Cl -2.848 0.226 -1.907
H 2.579 1.519 1.577
H 1.951 -1.295 -0.172
H 1.038 -0.169 -1.162
H -2.105 -1.634 0.090
H -0.788 0.936 -1.021
H -2.073 0.963 0.190

14
O=C(O)C/N=C\CCl conformer 2, 0.9 kJ/mol
O 1.487 -1.996 -2.175
C 1.523 -1.070 -1.415
O 2.604 -0.306 -1.247
C 0.322 -0.682 -0.562
N 0.631 0.480 0.258
C -0.260 1.003 0.994
C -1.678 0.546 1.152
Cl -2.739 1.687 0.279
H 2.363 0.364 -0.582
H 0.070 -1.554 0.043
H -0.511 -0.491 -1.241
H 0.019 1.889 1.558
H -1.977 0.572 2.196
H -1.854 -0.442 0.742

14
O=C(O)C/N=C\CCl conformer 3, 7.9 kJ/mol
O 1.517 2.416 -1.066
C 0.924 1.515 -0.540
O 1.017 1.246 0.779
C 0.039 0.524 -1.262
N -1.234 0.318 -0.593
C -1.346 -0.556 0.321
C -0.295 -1.466 0.886
Cl -0.945 -3.126 0.977
H 1.611 1.913 1.148
H 0.624 -0.395 -1.380
H -0.149 0.934 -2.248
H -2.328 -0.663 0.775
H -0.051 -1.160 1.900
H 0.615 -1.500 0.301

**O=C(O)C/N=C/CF**

conformer	shape	relative energy (kJ/mol)
1	O1-C2-O3-H9 -178°; O1-C2-C4-N5 168°; C2-C4-N5-C6 -143°; N5-C6-C7-F8 -141°; hydrogen bond O3-H···N5 1.98 Å	0.0
2	O1-C2-O3-H9 1°; O1-C2-C4-N5 23°; C2-C4-N5-C6 -101°; N5-C6-C7-F8 140°	1.2
3	O1-C2-O3-H9 -1°; O1-C2-C4-N5 -26°; C2-C4-N5-C6 87°; N5-C6-C7-F8 -143°	1.3
4	O1-C2-O3-H9 1°; O1-C2-C4-N5 20°; C2-C4-N5-C6 -115°; N5-C6-C7-F8 -147°	3.5
5	O1-C2-O3-H9 1°; O1-C2-C4-N5 -137°; C2-C4-N5-C6 -118°; N5-C6-C7-F8 -140°	4.9

14
O=C(O)C/N=C/CF conformer 1, 0.0 kJ/mol
O -2.472 -1.450 1.978
C -1.950 -0.957 1.019
O -2.362 -1.196 -0.232
C -0.790 0.021 1.136
N -0.161 0.239 -0.153
C 1.096 0.384 -0.184
C 1.799 0.663 -1.472
F 2.989 -0.040 -1.498
H -1.768 -0.705 -0.823
H -1.220 0.963 1.480
H -0.105 -0.342 1.904
H 1.720 0.334 0.713
H 1.185 0.360 -2.316
H 2.039 1.725 -1.552

14
O=C(O)C/N=C/CF conformer 2, 1.2 kJ/mol
O -0.263 1.288 1.827
C -1.243 0.954 1.222
O -2.485 1.380 1.524
C -1.265 0.057 0.005
N -0.082 -0.772 -0.031
C 0.844 -0.401 -0.809
C 2.140 -1.140 -0.846
F 2.573 -1.239 -2.160
H -2.392 1.981 2.273
H -2.154 -0.567 0.049
H -1.355 0.717 -0.868
H 0.762 0.474 -1.464
H 2.901 -0.595 -0.287
H 2.019 -2.138 -0.433

14
O=C(O)C/N=C/CF conformer 3, 1.3 kJ/mol
O 1.451 -0.023 -1.538
C 1.536 -0.890 -0.713
O 2.461 -1.868 -0.756
C 0.611 -1.073 0.469
N 0.013 0.188 0.851
C -1.048 0.509 0.239
C -1.679 1.841 0.475
F -3.058 1.706 0.447
H 2.979 -1.721 -1.557
H -0.133 -1.818 0.161
H 1.177 -1.486 1.299
H -1.536 -0.137 -0.498
H -1.377 2.238 1.440
H -1.396 2.535 -0.317

14
O=C(O)C/N=C/CF conformer 4, 3.5 kJ/mol
O 0.053 0.066 2.405
C -0.829 0.600 1.795
O -1.780 1.363 2.375
C -1.020 0.569 0.297
N -0.294 -0.535 -0.285
C 0.658 -0.244 -1.065
C 1.434 -1.324 -1.748
F 2.749 -0.917 -1.891
H -1.574 1.382 3.318
H -0.706 1.548 -0.087
H -2.083 0.456 0.091
H 0.953 0.785 -1.296
H 1.035 -1.508 -2.746
H 1.404 -2.240 -1.163

**O=C(O)C/N=C\CF**

conformer	shape	relative energy (kJ/mol)
1	O1-C2-O3-H9 180°; O1-C2-C4-N5 -180°; C2-C4-N5-C6 -179°; N5-C6-C7-F8 179°; hydrogen bond O3-H···N5 1.93 Å	0.0
2	O1-C2-O3-H9 1°; O1-C2-C4-N5 29°; C2-C4-N5-C6 -70°; N5-C6-C7-F8 -142°	3.6
3	O1-C2-O3-H9 1°; O1-C2-C4-N5 10°; C2-C4-N5-C6 -63°; N5-C6-C7-F8 -20°	6.3
4	O1-C2-O3-H9 178°; O1-C2-C4-N5 -171°; C2-C4-N5-C6 160°; N5-C6-C7-F8 44°; hydrogen bond O3-H···N5 1.94 Å	6.4

14
O=C(O)C/N=C\CF conformer 1, 0.0 kJ/mol
O 3.038 0.574 -1.086
C 2.213 -0.182 -0.657
O 2.448 -1.479 -0.451
C 0.804 0.275 -0.306
N 0.011 -0.834 0.200
C -1.196 -0.618 0.524
C -1.898 0.703 0.432
F -3.203 0.555 0.848
H 1.621 -1.854 -0.097
H 0.897 1.078 0.429
H 0.370 0.707 -1.211
H -1.790 -1.445 0.902
H -1.414 1.447 1.068
H -1.902 1.072 -0.595

14
O=C(O)C/N=C\CF conformer 2, 3.6 kJ/mol
O -1.629 0.636 0.120
C -0.995 0.382 1.109
O -1.550 0.239 2.325
C 0.495 0.138 1.157
N 1.218 0.843 0.118
C 1.097 0.468 -1.090
C 0.283 -0.657 -1.658
F 1.018 -1.242 -2.678
H -2.501 0.361 2.210
H 0.866 0.456 2.126
H 0.629 -0.948 1.099
H 1.662 1.024 -1.835
H -0.645 -0.274 -2.077
H 0.051 -1.427 -0.924

14
O=C(O)C/N=C\CF conformer 3, 6.3 kJ/mol
O -1.106 1.293 0.450
C -0.223 0.896 1.161
O -0.271 0.971 2.504
C 1.070 0.258 0.712
N 1.293 0.364 -0.717
C 0.503 -0.185 -1.543
C -0.715 -1.042 -1.341
F -0.774 -1.621 -0.088
H -1.123 1.366 2.724
H 1.881 0.768 1.227
H 1.058 -0.773 1.064
H 0.721 -0.014 -2.597
H -1.609 -0.433 -1.481
H -0.707 -1.848 -2.075

14
O=C(O)C/N=C\CF conformer 4, 6.4 kJ/mol
O -3.112 -0.767 0.490
C -2.226 -0.448 -0.252
O -2.441 -0.048 -1.509
C -0.763 -0.495 0.167
N 0.068 0.149 -0.836
C 1.232 0.562 -0.545
C 1.925 0.440 0.787
F 1.756 -0.823 1.319
H -1.568 0.180 -1.875
H -0.679 -0.054 1.160
H -0.489 -1.546 0.258
H 1.785 1.067 -1.332
H 2.992 0.617 0.672
H 1.519 1.166 1.495

**O=C(O)C/N=C/CS**

conformer	shape	relative energy (kJ/mol)
1	O1-C2-O3-H9 -178°; O1-C2-C4-N5 166°; C2-C4-N5-C6 -139°; N5-C6-C7-S8 116°; C6-C7-S8-H15 -64°; hydrogen bond O3-H···N5 1.97 Å	0.0
2	O1-C2-O3-H9 -178°; O1-C2-C4-N5 167°; C2-C4-N5-C6 -144°; N5-C6-C7-S8 -118°; C6-C7-S8-H15 63°; hydrogen bond O3-H···N5 1.97 Å	0.1
3	O1-C2-O3-H9 1°; O1-C2-C4-N5 24°; C2-C4-N5-C6 -101°; N5-C6-C7-S8 -111°; C6-C7-S8-H15 55°	2.1
4	O1-C2-O3-H9 -179°; O1-C2-C4-N5 168°; C2-C4-N5-C6 -141°; N5-C6-C7-S8 -117°; C6-C7-S8-H15 -75°; hydrogen bond O3-H···N5 1.97 Å	4.8
5	O1-C2-O3-H9 178°; O1-C2-C4-N5 -168°; C2-C4-N5-C6 135°; N5-C6-C7-S8 11°; C6-C7-S8-H15 -49°; hydrogen bond O3-H···N5 1.98 Å	5.9

15
O=C(O)C/N=C/CS conformer 1, 0.0 kJ/mol
O -3.609 -0.735 -0.378
C -2.612 -0.115 -0.143
O -2.568 1.223 -0.173
C -1.303 -0.785 0.250
N -0.198 0.152 0.161
C 0.897 -0.264 -0.326
C 2.080 0.634 -0.437
S 3.440 0.031 0.604
H -1.652 1.478 0.027
H -1.176 -1.681 -0.361
H -1.418 -1.094 1.290
H 1.030 -1.300 -0.653
H 1.811 1.653 -0.178
H 2.477 0.613 -1.452
H 2.802 0.189 1.769

15
O=C(O)C/N=C/CS conformer 2, 0.1 kJ/mol
O 0.473 0.326 -3.564
C 0.261 0.654 -2.431
O 0.706 1.807 -1.916
C -0.569 -0.189 -1.475
N -0.415 0.276 -0.109
C -0.411 -0.590 0.818
C -0.226 -0.195 2.241
S 1.288 -0.936 2.917
H 0.426 1.821 -0.985
H -0.304 -1.238 -1.617
H -1.609 -0.056 -1.778
H -0.509 -1.660 0.612
H -1.030 -0.599 2.856
H -0.212 0.886 2.339
H 2.132 -0.306 2.092

15
O=C(O)C/N=C/CS conformer 3, 2.1 kJ/mol
O 1.725 -0.027 -1.283
C 0.716 -0.265 -1.888
O 0.694 -0.587 -3.196
C -0.676 -0.297 -1.299
N -0.725 0.515 -0.106
C -0.663 -0.101 1.001
C -0.574 0.654 2.281
S 1.070 0.396 3.013
H 1.614 -0.598 -3.489
H -0.913 -1.354 -1.118
H -1.377 0.083 -2.039
H -0.606 -1.193 1.065
H -1.278 0.270 3.019
H -0.762 1.709 2.107
H 1.755 0.795 1.934

15
O=C(O)C/N=C/CS conformer 4, 4.8 kJ/mol
O -1.146 -2.644 -2.304
C -1.237 -1.716 -1.552
O -2.165 -0.761 -1.689
C -0.328 -1.552 -0.342
N -0.461 -0.225 0.229
C 0.585 0.347 0.661
C 0.536 1.721 1.237
S 1.509 2.889 0.238
H -2.015 -0.120 -0.975
H 0.691 -1.807 -0.638
H -0.665 -2.286 0.392
H 1.567 -0.135 0.609
H -0.488 2.083 1.227
H 0.904 1.733 2.261
H 2.713 2.474 0.646

**O=C(O)C/N=C\CS**

conformer	shape	relative energy (kJ/mol)
1	O1-C2-O3-H9 179°; O1-C2-C4-N5 -177°; C2-C4-N5-C6 171°; N5-C6-C7-S8 -113°; C6-C7-S8-H15 61°; hydrogen bond O3-H···N5 1.91 Å	0.0
2	O1-C2-O3-H9 -1°; O1-C2-C4-N5 -23°; C2-C4-N5-C6 77°; N5-C6-C7-S8 -122°; C6-C7-S8-H15 63°	0.4
3	O1-C2-O3-H9 179°; O1-C2-C4-N5 -178°; C2-C4-N5-C6 178°; N5-C6-C7-S8 84°; C6-C7-S8-H15 60°; hydrogen bond O3-H···N5 1.92 Å	1.8
4	O1-C2-O3-H9 1°; O1-C2-C4-N5 28°; C2-C4-N5-C6 -74°; N5-C6-C7-S8 -126°; C6-C7-S8-H15 61°	4.5

15
O=C(O)C/N=C\CS conformer 1, 0.0 kJ/mol
O -1.166 -3.096 -0.857
C -0.385 -2.425 -0.243
O 0.705 -2.923 0.343
C -0.572 -0.922 -0.070
N 0.557 -0.352 0.649
C 0.682 0.908 0.756
C -0.222 1.961 0.197
S 0.636 2.899 -1.102
H 1.157 -2.165 0.757
H -0.702 -0.497 -1.067
H -1.505 -0.780 0.476
H 1.560 1.272 1.282
H -0.443 2.700 0.966
H -1.160 1.561 -0.176
H 0.857 1.857 -1.912

15
O=C(O)C/N=C\CS conformer 2, 0.4 kJ/mol
O 1.739 -0.022 0.186
C 1.315 -0.035 -0.939
O 2.037 0.371 -1.999
C -0.073 -0.458 -1.361
N -0.700 -1.339 -0.397
C -1.180 -0.854 0.675
C -1.208 0.570 1.146
S -0.379 0.721 2.755
H 2.891 0.660 -1.654
H 0.011 -0.977 -2.312
H -0.636 0.461 -1.550
H -1.622 -1.566 1.369
H -2.241 0.865 1.336
H -0.773 1.269 0.441
H 0.820 0.333 2.305

15
O=C(O)C/N=C\CS conformer 3, 1.8 kJ/mol
O -1.056 2.561 -2.092
C -1.322 1.701 -1.300
O -2.554 1.506 -0.822
C -0.269 0.745 -0.758
N -0.872 -0.227 0.137
C -0.147 -1.128 0.665
C 1.327 -1.323 0.472
S 2.285 -0.249 1.589
H -2.489 0.747 -0.214
H 0.215 0.278 -1.618
H 0.484 1.343 -0.239
H -0.642 -1.814 1.348
H 1.640 -1.032 -0.529
H 1.606 -2.361 0.633
H 1.794 -0.746 2.729

15
O=C(O)C/N=C\CS conformer 4, 4.5 kJ/mol
O 0.844 -1.857 0.039
C 1.375 -0.977 0.661
O 2.665 -1.018 1.043
C 0.725 0.323 1.079
N -0.706 0.190 1.256
C -1.453 0.087 0.233
C -1.078 0.130 -1.218
S -2.056 1.382 -2.099
H 3.025 -1.848 0.705
H 1.001 1.063 0.319
H 1.172 0.645 2.016
H -2.518 -0.020 0.422
H -1.347 -0.818 -1.683
H -0.018 0.286 -1.387
H -1.632 2.432 -1.387

**O=CC/C=N/CC(=O)O**

conformer	shape	relative energy (kJ/mol)
1	O1-C2-C3-C4 0°; C2-C3-C4-N5 -123°; C4-N5-C6-C7 141°; N5-C6-C7-O8 -165°; C6-C7-O9-H16 -4°; hydrogen bond O9-H···N5 1.98 Å	0.0
2	O1-C2-C3-C4 0°; C2-C3-C4-N5 -127°; C4-N5-C6-C7 -143°; N5-C6-C7-O8 168°; C6-C7-O9-H16 3°; hydrogen bond O9-H···N5 1.97 Å	0.7

16
O=CC/C=N/CC(=O)O conformer 1, 0.0 kJ/mol
O -0.558 -2.833 1.584
C 0.403 -2.880 0.856
C 1.006 -1.670 0.188
C 0.278 -0.413 0.528
N -0.212 0.326 -0.378
C -0.909 1.530 0.035
C -0.608 2.683 -0.910
O -0.854 3.823 -0.638
O -0.076 2.319 -2.084
H 0.902 -3.839 0.639
H 1.014 -1.824 -0.892
H 2.051 -1.608 0.508
H 0.174 -0.168 1.587
H -0.683 1.847 1.055
H -1.984 1.350 -0.035
H 0.056 1.357 -2.043

16
O=CC/C=N/CC(=O)O conformer 2, 0.7 kJ/mol
O -3.023 -0.219 -0.645
C -2.795 -0.731 0.422
C -1.515 -0.525 1.193
C -0.558 0.373 0.484
N 0.639 0.015 0.268
C 1.510 0.952 -0.419
C 2.446 0.226 -1.374
O 3.095 0.802 -2.199
O 2.510 -1.099 -1.196
H -3.536 -1.392 0.902
H -1.053 -1.494 1.391
H -1.786 -0.102 2.166
H -0.934 1.345 0.160
H 2.149 1.440 0.319
H 0.976 1.724 -0.975
H 1.874 -1.317 -0.496